**Reaction energies, calculated (isolated molecules, 298.15 K, from a machine-learned potential, ±0.6 kcal/mol)**

reaction: type; ΔH (kcal/mol)
- CC(=O)OC(C)=O (acetic anhydride) + O (water) → CC(=O)OC(C)OO: reverse of the loss of water from the hydroperoxide; 62.3
- CC (ethane) + CC(=O)OCOO → CC(=O)OC(C)OO + C (methane): reverse of the exchange of groups with methane; -8.5
- CC(=O)OC(C)O + CS(C)=O (dimethyl sulfoxide) → CC(=O)OC(C)OO + CSC (dimethyl sulfide): reverse of the oxidation of dimethyl sulfide by the hydroperoxide; 48.0
- CC(OO)OC(=O)CCl + Cl (hydrogen chloride) → CC(=O)OC(C)OO + ClCl (chlorine): reverse of the chlorination of a saturated carbon; 22.2
- CC(C)C(C)(CF)CCl + Cl (hydrogen chloride) → CC(C)C(C)(C)CF + ClCl (chlorine): reverse of the chlorination of a saturated carbon; 29.1
- CC (ethane) + CCC(C)(C)CF → CC(C)C(C)(C)CF + C (methane): reverse of the exchange of groups with methane; -1.6
- CC(C)(C)CF + CCC (propane) → CC(C)C(C)(C)CF + C (methane): reverse of the exchange of groups with methane; -0.5
- CC(C)(Cl)C(C)(C)CF + Cl (hydrogen chloride) → CC(C)C(C)(C)CF + ClCl (chlorine): reverse of the chlorination of a saturated carbon; 32.2
- CN(CCO)N=O → CN(CC=O)N=O + [H][H] (hydrogen): reverse of the hydrogenation of the C=O bond; 19.6
- COC(O)CN(C)N=O → CN(CC=O)N=O + CO (methanol): reverse of the addition of methanol to the carbonyl group; 12.8
- CN(N=O)C(Cl)C=O + Cl (hydrogen chloride) → CN(CC=O)N=O + ClCl (chlorine): reverse of the chlorination of a saturated carbon; 27.1
- C=O (formaldehyde) + CCN(C)N=O → CN(CC=O)N=O + C (methane): reverse of the exchange of groups with methane; -7.7
- C#CC(O)C(=O)O + OCS → C#CC(O)C(=O)OCS + O (water): reverse of the hydrolysis of the C(=O)-O bond; -3.4
- C#CCO (hydroxymethylacetylene) + CC(=O)OCS → C#CC(O)C(=O)OCS + C (methane): reverse of the exchange of groups with methane; -1.9
- C#CC(O)C(=O)OC(S)Cl + Cl (hydrogen chloride) → C#CC(O)C(=O)OCS + ClCl (chlorine): reverse of the chlorination of a saturated carbon; 24.6
- C#CC(C)O + O=COCS → C#CC(O)C(=O)OCS + C (methane): reverse of the exchange of groups with methane; -5.5
- COCCC(Cl)B(O)O + Cl (hydrogen chloride) → COCCCB(O)O + ClCl (chlorine): reverse of the chlorination of a saturated carbon; 29.5
- CB(O)O + CCCOC → COCCCB(O)O + C (methane): reverse of the exchange of groups with methane; -4.0
- CCB(O)O + CCOC → COCCCB(O)O + C (methane): reverse of the exchange of groups with methane; -6.3
- COC(Cl)CCB(O)O + Cl (hydrogen chloride) → COCCCB(O)O + ClCl (chlorine): reverse of the chlorination of a saturated carbon; 32.4
- C#CC=C(N)CC=C + O (water) → C#CCC(N)(O)CC=C: reverse of the loss of water; -6.7
- C#CCC(N)(O)CC(C)Cl → C#CCC(N)(O)CC=C + Cl (hydrogen chloride): reverse of the addition of hydrogen chloride to the C=C bond; 15.9
- C#CCC(N)(O)CC(C)Br → C#CCC(N)(O)CC=C + Br (hydrogen bromide): reverse of the addition of hydrogen bromide to the C=C bond; 18.4
- C#CCC(N)O + C=CCC (1-butene) → C#CCC(N)(O)CC=C + C (methane): reverse of the exchange of groups with methane; -7.6